Conformers (computed, isolated molecules, atoms numbered as in the SMILES, hydrogens last, ±0.4 kJ/mol)

**CC(=O)[C@@H]1CCC=C[C@@H]1CC(=O)O**

conformer  shape                                                                             energy above the lowest (kJ/mol)
1          C1-C2-C4-C5 -170°; C8-C9-C10-C11 66°; C9-C10-C11-O12 22°; C10-C11-O13-H27 -178°   0.00
2          C1-C2-C4-C5 -87°; C8-C9-C10-C11 177°; C9-C10-C11-O12 13°; C10-C11-O13-H27 -178°   2.86
3          C1-C2-C4-C5 -87°; C8-C9-C10-C11 177°; C9-C10-C11-O12 83°; C10-C11-O13-H27 178°    2.90
4          C1-C2-C4-C5 -43°; C8-C9-C10-C11 65°; C9-C10-C11-O12 12°; C10-C11-O13-H27 -178°    4.38
5          C1-C2-C4-C5 -83°; C8-C9-C10-C11 174°; C9-C10-C11-O12 -76°; C10-C11-O13-H27 -179°  6.38

**CC(=O)[C@@H]1CCC=C[C@H]1CCO**

conformer  shape                                                                                                            energy above the lowest (kJ/mol)
1          C1-C2-C4-C5 -92°; C8-C9-C10-C11 64°; C9-C10-C11-O12 78°; C10-C11-O12-H28 176°                                    0.00
2          C1-C2-C4-C5 -76°; C8-C9-C10-C11 -92°; C9-C10-C11-O12 -64°; C10-C11-O12-H28 -1°; hydrogen bond O12-H···O3 2.11 Å  0.02
3          C1-C2-C4-C5 -88°; C8-C9-C10-C11 70°; C9-C10-C11-O12 -63°; C10-C11-O12-H28 51°                                    2.18
4          C1-C2-C4-C5 58°; C8-C9-C10-C11 178°; C9-C10-C11-O12 52°; C10-C11-O12-H28 -172°                                   2.95
5          C1-C2-C4-C5 -90°; C8-C9-C10-C11 -73°; C9-C10-C11-O12 179°; C10-C11-O12-H28 179°                                  4.57